Bond dissociation enthalpy by substituent (computed, gas phase, 298.15 K, ±0.5 kcal/mol):

substituent: molecule, product, bond dissociation enthalpy (kcal/mol)
tert-butyl: CC(C)(C)C(CO)CCN, [CH2]C(CCN)C(C)(C)C + [OH], 92.7
silyl: NCCC([SiH3])CO, [CH2]C([SiH3])CCN + [OH], 93.7
4-fluorophenyl: NCCC(CO)c1ccc(F)cc1, [CH2]C(CCN)c1ccc(F)cc1 + [OH], 94.6
4-(trifluoromethyl)phenyl: NCCC(CO)c1ccc(C(F)(F)F)cc1, [CH2]C(CCN)c1ccc(C(F)(F)F)cc1 + [OH], 96.0
fluoro: NCCC(F)CO, [CH2]C(F)CCN + [OH], 96.3
2-oxopropyl: CC(=O)CC(CO)CCN, [CH2]C(CCN)CC(C)=O + [OH], 96.8
acetamido: CC(=O)NC(CO)CCN, [CH2]C(CCN)NC(C)=O + [OH], 97.0
carboxymethyl: NCCC(CO)CC(=O)O, [CH2]C(CCN)CC(=O)O + [OH], 97.1
hydroxy: NCCC(O)CO, [CH2]C(O)CCN + [OH], 97.2
H: NCCCCO, [CH2]CCCN + [OH], 97.4
phenoxy: NCCC(CO)Oc1ccccc1, [CH2]C(CCN)Oc1ccccc1 + [OH], 97.5
trifluoromethoxy: NCCC(CO)OC(F)(F)F, [CH2]C(CCN)OC(F)(F)F + [OH], 98.1

2-furyl: COC(O)(Cc1ccco1)[Si](C)(C)C, CO[C](O)[Si](C)(C)C + [CH2]c1ccco1, 68.4
4-fluorophenyl: COC(O)(Cc1ccc(F)cc1)[Si](C)(C)C, CO[C](O)[Si](C)(C)C + [CH2]c1ccc(F)cc1, 71.4
propynyl: CC#CCC(O)(OC)[Si](C)(C)C, [CH2]C#CC + CO[C](O)[Si](C)(C)C, 71.9
H: COC(C)(O)[Si](C)(C)C, CO[C](O)[Si](C)(C)C + [CH3], 83.0
trifluoromethoxy: COC(O)(COC(F)(F)F)[Si](C)(C)C, CO[C](O)[Si](C)(C)C + [CH2]OC(F)(F)F, 83.6
methylsulfonyl: COC(O)(CS(C)(=O)=O)[Si](C)(C)C, CO[C](O)[Si](C)(C)C + [CH2]S(C)(=O)=O, 84.7

ethyl: CCC(CC(C)=O)(OC)OC, [CH2]OC(CC)(CC(C)=O)OC + [H], 96.1
vinyl: C=CC(CC(C)=O)(OC)OC, [CH2]OC(C=C)(CC(C)=O)OC + [H], 96.1
H: COC(CC(C)=O)OC, [CH2]OC(CC(C)=O)OC + [H], 96.3
4-methoxyphenyl: COc1ccc(C(CC(C)=O)(OC)OC)cc1, [CH2]OC(CC(C)=O)(OC)c1ccc(OC)cc1 + [H], 97.2
4-methylphenyl: COC(CC(C)=O)(OC)c1ccc(C)cc1, [CH2]OC(CC(C)=O)(OC)c1ccc(C)cc1 + [H], 97.4
ethynyl: C#CC(CC(C)=O)(OC)OC, C#CC(CC(C)=O)(O[CH2])OC + [H], 98.3